Reaction enthalpies from bond strengths (computed, isolated molecules, 298.15 K, bond dissociation enthalpies in kJ/mol, ±2 kJ/mol):

C=CS(=O)(=O)CCCC#N + hydrogen sulfide (S) -> C=CS(=O)(=O)CCS + acetonitrile (CC#N)
Broken: C-C in C=CS(=O)(=O)CCCC#N 345.8, S-H in hydrogen sulfide (S) 380.5
Formed: C-S in C=CS(=O)(=O)CCS 306.9, C-H in acetonitrile (CC#N) 403.1
ΔH = 726.3 - 710.0 = 16.3 kJ/mol

C=CS(=O)(=O)CCCC(=O)O + chloromethane (CCl) -> CS(=O)(=O)CCCC(=O)O + vinyl chloride (C=CCl)
Broken: S-C in C=CS(=O)(=O)CCCC(=O)O 332.6, C-Cl in chloromethane (CCl) 349.7
Formed: S-C in CS(=O)(=O)CCCC(=O)O 300.3, C-Cl in vinyl chloride (C=CCl) 396.0
ΔH = 682.3 - 696.3 = -14.0 kJ/mol